Reaction enthalpies from bond strengths (computed, gas phase, 298.15 K, bond dissociation enthalpies in kJ/mol, ±3 kJ/mol):

O=C(O)c1cccc(CCCO)c1 + hydrogen peroxide, OO -> OCO + O=C(O)c1cccc(CCO)c1
Broken: C-C in O=C(O)c1cccc(CCCO)c1 366.8, O-O in hydrogen peroxide, OO 209.5
Formed: C-O in OCO 412.8, C-O in O=C(O)c1cccc(CCO)c1 399.6
ΔH = 576.3 - 812.4 = -236.1 kJ/mol